## Bonds broken and formed (calculated, gas phase, 298.15 K, bond dissociation enthalpies in kcal/mol, ±0.4 kcal/mol)

CC(C)C1COO1 + water, O -> OC1COO1 + propane, CCC
Broken: C-C in CC(C)C1COO1 88.0, O-H in water, O 118.6
Formed: C-O in OC1COO1 101.0, C-H in propane, CCC 98.4
ΔH = 206.6 - 199.4 = 7.2 kcal/mol

CCNCSC + methane, C -> ethane, CC + CCNCS
Broken: C-S in CCNCSC 73.1, C-H in methane, C 104.7
Formed: C-C in ethane, CC 90.0, S-H in CCNCS 87.0
ΔH = 177.8 - 177.0 = 0.8 kcal/mol